Calculated isomers of C11H9NO3 (isolated molecules, 298.15 K, machine-learned potential, ±0.2 kcal/mol)

isomer,ΔH relative to the lowest isomer listed (kcal/mol)
C=C/C=C/C(=O)c1ccc([N+](=O)[O-])cc1,0.0
C=C/C=C\C(=O)c1ccc([N+](=O)[O-])cc1,1.7